# Effects of one substituent (computed, gas phase, 298.15 K, ±2 kJ/mol)

## Bond dissociation enthalpy

| substituent | molecule | product | bond dissociation enthalpy (kJ/mol) |
| --- | --- | --- | --- |
| cyano | N#CCC(Cl)C#N | N#CC[C](Cl)C#N + [H] | 376 |
| acetamido | CC(=O)NC(Cl)CC#N | CC(=O)N[C](Cl)CC#N + [H] | 398 |
| chloro | N#CCC(Cl)Cl | N#CC[C](Cl)Cl + [H] | 400 |
| isopropyl | CC(C)C(Cl)CC#N | CC(C)[C](Cl)CC#N + [H] | 407 |
| ethyl | CCC(Cl)CC#N | CC[C](Cl)CC#N + [H] | 408 |
| H | N#CCCCl | N#CC[CH]Cl + [H] | 413 |
| hydroxymethyl | N#CCC(Cl)CO | N#CC[C](Cl)CO + [H] | 414 |

## Loss of hydrogen from the alcohol

| substituent | molecule | product | reaction enthalpy (kJ/mol) |
| --- | --- | --- | --- |
| aminomethyl | COCC(O)CCN | COCC(=O)CCN + [H][H] | 69 |
| ethyl | CCCC(O)COC | CCCC(=O)COC + [H][H] | 71 |
| H | COCC(C)O | COCC(C)=O + [H][H] | 72 |
| phenyl | COCC(O)Cc1ccccc1 | COCC(=O)Cc1ccccc1 + [H][H] | 73 |
| cyclopropyl | COCC(O)CC1CC1 | COCC(=O)CC1CC1 + [H][H] | 75 |
| mercapto | COCC(O)CS | COCC(=O)CS + [H][H] | 76 |
| 2-furyl | COCC(O)Cc1ccco1 | COCC(=O)Cc1ccco1 + [H][H] | 77 |
| carbamoyl | COCC(O)CC(N)=O | COCC(=O)CC(N)=O + [H][H] | 79 |
| methylsulfonyl | COCC(O)CS(C)(=O)=O | COCC(=O)CS(C)(=O)=O + [H][H] | 81 |
| fluoro | COCC(O)CF | COCC(=O)CF + [H][H] | 86 |
| nitro | COCC(O)C[N+](=O)[O-] | COCC(=O)C[N+](=O)[O-] + [H][H] | 86 |
| chloro | COCC(O)CCl | COCC(=O)CCl + [H][H] | 87 |